# Computed electron affinities of radicals (gas phase, 298.15 K, ±2 kJ/mol)

radical: anion | electron affinity (kJ/mol)
[NH]CC(F)C1SCCS1: [NH-]CC(F)C1SCCS1 | 128
[NH]CC1(Cl)CCSC1: [NH-]CC1(Cl)CCSC1 | 141
[NH]CC12CCC1SCS2: [NH-]CC12CCC1SCS2 | 126
[NH]CC12CCCC1OC2: [NH-]CC12CCCC1OC2 | 103
NCC1CC([O])CS1: NCC1CC([O-])CS1 | 251
[NH]CC1CCC2CCC12: [NH-]CC1CCC2CCC12 | 79
[NH]CC1CCCCCC1: [NH-]CC1CCCCCC1 | 75